Tautomers, calculated (gas phase, 298.15 K, ±1.5 to 4 kJ/mol)

tautomer A                               tautomer B                               ΔH (A to B) (kJ/mol)  ΔG (A to B) (kJ/mol)
N#CCN=CC=CO                              N#CCN=CCC=O                              -10.9                 -13.2
N#CCNC=CC=O                              N#CCN=CCC=O                              29.2                  26.0
COC(=O)c1ccnn1C(=O)C1(Br)CCN1C(C)=C(O)O  COC(=O)c1ccnn1C(=O)C1(Br)CCN1C(C)C(=O)O  -88.3                 -88.1
O=[N+]([O-])C1CC(=S)C(O)O1               O=C1OC([N+](=O)[O-])CC1S                 -86.7                 -89.8
O=C1OC([NH+]([O-])O)=CC1S                O=C1OC([N+](=O)[O-])CC1S                 -162.1                -159.8
[O-][N+](O)=C1CC(S)=C(O)O1               O=C1OC([N+](=O)[O-])CC1S                 -140.0                -139.5
[O-][N+](O)=C1C=C(S)C(O)O1               O=C1OC([N+](=O)[O-])CC1S                 -128.4                -126.5
C#CN1CCC(NCC2=CC(S)=CNC2=C)C1            C#CN1CCC(NCc2cc(S)cnc2C)C1               -93.7                 -92.0
C#CN1CCC(NCC2=C(C)N=CC(=S)C2)C1          C#CN1CCC(NCc2cc(S)cnc2C)C1               -121.9                -118.2
C#CN1CCC(NCC2=CC(=S)CN=C2C)C1            C#CN1CCC(NCc2cc(S)cnc2C)C1               -103.5                -100.1
C#CN1CCC(NCC2=CC(=S)CNC2=C)C1            C#CN1CCC(NCc2cc(S)cnc2C)C1               -126.4                -125.8
COCC(=O)NC=C(O)OC                        COCC(=O)NCC(=O)OC                        -88.5                 -93.3
COCC(O)=NCC(=O)OC                        COCC(=O)NCC(=O)OC                        -61.9                 -67.4
COC=C(O)NCC(=O)OC                        COCC(=O)NCC(=O)OC                        -107.2                -109.4
COCC(O)=NC=C(O)OC                        COCC(=O)NCC(=O)OC                        -137.9                -144.4
CC(O)=NCC(C)CC(F)(F)F                    CC(=O)NCC(C)CC(F)(F)F                    -54.3                 -53.6
C=C(O)NCC(C)CC(F)(F)F                    CC(=O)NCC(C)CC(F)(F)F                    -107.1                -110.1
CN(C)C=C(O)C=CC(N)=O                     CN(C)CC(=O)C=CC(N)=O                     1.9                   0.2
CN(C)CC(=O)C=CC(=N)O                     CN(C)CC(=O)C=CC(N)=O                     -46.9                 -51.4
CN(C)C=C(O)C=CC(=N)O                     CN(C)CC(=O)C=CC(N)=O                     -51.8                 -56.6